## Calculated conformers (gas phase, atoms numbered as in the SMILES, hydrogens last, from a machine-learned potential, ±0.1 kcal/mol)

### C#COC(=O)[C@H]1NC[C@@H](CC(F)F)[C@]1(C)C(=O)C#N

conformer: shape, ΔE (kcal/mol)
1: C2-O3-C4-O5 -2°; O3-C4-C6-N7 173°; C8-C9-C10-C11 -65°; C9-C10-C11-F12 -61°; C9-C14-C16-O17 -53°, 0.00
2: C2-O3-C4-O5 -1°; O3-C4-C6-N7 -176°; C8-C9-C10-C11 -75°; C9-C10-C11-F12 62°; C9-C14-C16-O17 113°, 0.10
3: C2-O3-C4-O5 -2°; O3-C4-C6-N7 -174°; C8-C9-C10-C11 -170°; C9-C10-C11-F12 -68°; C9-C14-C16-O17 -42°, 0.68
4: C2-O3-C4-O5 0°; O3-C4-C6-N7 -12°; C8-C9-C10-C11 -172°; C9-C10-C11-F12 174°; C9-C14-C16-O17 -39°, 0.85
5: C2-O3-C4-O5 -5°; O3-C4-C6-N7 156°; C8-C9-C10-C11 -79°; C9-C10-C11-F12 -56°; C9-C14-C16-O17 13°; hydrogen bond N7-H···O5 2.28 Å, 1.16

### C#COC(=O)N1CSCC[C@H]1O[C@]1(O)C[C@@H]1S

1: C2-O3-C4-O5 -4°; O3-C4-N6-C7 -177°; C10-C11-O12-C13 -162°; C11-O12-C13-O14 68°; O12-C13-O14-H26 65°, 0.00
2: C2-O3-C4-O5 -2°; O3-C4-N6-C7 -172°; C10-C11-O12-C13 -166°; C11-O12-C13-O14 65°; O12-C13-O14-H26 -94°, 0.06
3: C2-O3-C4-O5 1°; O3-C4-N6-C7 -1°; C10-C11-O12-C13 -173°; C11-O12-C13-O14 57°; O12-C13-O14-H26 -87°; hydrogen bond O14-H···O5 1.96 Å, 0.12
4: C2-O3-C4-O5 0°; O3-C4-N6-C7 15°; C10-C11-O12-C13 -102°; C11-O12-C13-O14 83°; O12-C13-O14-H26 65°, 1.90
5: C2-O3-C4-O5 3°; O3-C4-N6-C7 -2°; C10-C11-O12-C13 -175°; C11-O12-C13-O14 60°; O12-C13-O14-H26 -88°; hydrogen bond O14-H···O5 1.96 Å, 1.94

### C#COC(=O)N1CSCC[C@H]1O[C@@]1(O)C[C@H]1S

1: C2-O3-C4-O5 0°; O3-C4-N6-C7 -2°; C10-C11-O12-C13 -169°; C11-O12-C13-O14 52°; O12-C13-O14-H26 -84°; hydrogen bond O14-H···O5 1.91 Å, 0.00
2: C2-O3-C4-O5 3°; O3-C4-N6-C7 15°; C10-C11-O12-C13 -156°; C11-O12-C13-O14 46°; O12-C13-O14-H26 -85°; hydrogen bond O14-H···O5 1.94 Å, 0.03
3: C2-O3-C4-O5 2°; O3-C4-N6-C7 1°; C10-C11-O12-C13 -146°; C11-O12-C13-O14 -82°; O12-C13-O14-H26 81°; hydrogen bond O14-H···O5 1.93 Å, 2.67
4: C2-O3-C4-O5 0°; O3-C4-N6-C7 -170°; C10-C11-O12-C13 -77°; C11-O12-C13-O14 -59°; O12-C13-O14-H26 -61°, 3.77
5: C2-O3-C4-O5 0°; O3-C4-N6-C7 -6°; C10-C11-O12-C13 -169°; C11-O12-C13-O14 -83°; O12-C13-O14-H26 -64°, 4.90